Computed conformers (gas phase, atoms numbered as in the SMILES, hydrogens last, ±0.1 kcal/mol):

COCO/C=C/N(C)C:

| conformer | shape | energy above the lowest (kcal/mol) |
| --- | --- | --- |
| 1 | C1-O2-C3-O4 62°; O2-C3-O4-C5 71°; C3-O4-C5-C6 -11°; C5-C6-N7-C8 6° | 0.00 |
| 2 | C1-O2-C3-O4 -66°; O2-C3-O4-C5 -67°; C3-O4-C5-C6 -143°; C5-C6-N7-C8 138° | 0.23 |
| 3 | C1-O2-C3-O4 -67°; O2-C3-O4-C5 177°; C3-O4-C5-C6 7°; C5-C6-N7-C8 136° | 2.22 |
| 4 | C1-O2-C3-O4 -174°; O2-C3-O4-C5 68°; C3-O4-C5-C6 143°; C5-C6-N7-C8 9° | 3.07 |

COCO/C=C\N(C)C:

| conformer | shape | energy above the lowest (kcal/mol) |
| --- | --- | --- |
| 1 | C1-O2-C3-O4 65°; O2-C3-O4-C5 67°; C3-O4-C5-C6 158°; C5-C6-N7-C8 -22° | 0.00 |
| 2 | C1-O2-C3-O4 -68°; O2-C3-O4-C5 163°; C3-O4-C5-C6 145°; C5-C6-N7-C8 -157° | 2.06 |
| 3 | C1-O2-C3-O4 67°; O2-C3-O4-C5 177°; C3-O4-C5-C6 150°; C5-C6-N7-C8 21° | 2.76 |
| 4 | C1-O2-C3-O4 -70°; O2-C3-O4-C5 102°; C3-O4-C5-C6 62°; C5-C6-N7-C8 53° | 3.28 |

COC(=O)c1ncc(OC2(OC(=O)c3nsc4c3CC4)CCC2)[nH]1:

| conformer | shape | energy above the lowest (kcal/mol) |
| --- | --- | --- |
| 1 | C1-O2-C3-O4 0°; O2-C3-C5-N6 0°; C7-C8-O9-C10 -125°; C8-O9-C10-O11 -66°; O9-C10-O11-C12 172°; hydrogen bond N24-H···N15 2.08 Å | 0.00 |
| 2 | C1-O2-C3-O4 0°; O2-C3-C5-N6 1°; C7-C8-O9-C10 125°; C8-O9-C10-O11 66°; O9-C10-O11-C12 -172°; hydrogen bond N24-H···N15 2.10 Å | 0.58 |
| 3 | C1-O2-C3-O4 0°; O2-C3-C5-N6 -1°; C7-C8-O9-C10 125°; C8-O9-C10-O11 72°; O9-C10-O11-C12 65°; hydrogen bond N24-H···N15 1.98 Å | 1.06 |
| 4 | C1-O2-C3-O4 0°; O2-C3-C5-N6 1°; C7-C8-O9-C10 -24°; C8-O9-C10-O11 62°; O9-C10-O11-C12 68° | 2.77 |
| 5 | C1-O2-C3-O4 0°; O2-C3-C5-N6 2°; C7-C8-O9-C10 139°; C8-O9-C10-O11 71°; O9-C10-O11-C12 67° | 3.31 |

N#CC[C@@H]1C(=O)OC[C@@H]1c1cccs1:

| conformer | shape | energy above the lowest (kcal/mol) |
| --- | --- | --- |
| 1 | C2-C3-C4-C5 -178°; C8-C9-C10-C11 143° | 0.00 |
| 2 | C2-C3-C4-C5 57°; C8-C9-C10-C11 -27° | 2.09 |
| 3 | C2-C3-C4-C5 -170°; C8-C9-C10-C11 148° | 3.11 |
| 4 | C2-C3-C4-C5 -75°; C8-C9-C10-C11 -39° | 3.13 |
| 5 | C2-C3-C4-C5 55°; C8-C9-C10-C11 -30° | 3.45 |

C#CC[C@@H](C=C)N/C=C/CCl:

| conformer | shape | energy above the lowest (kcal/mol) |
| --- | --- | --- |
| 1 | C2-C3-C4-C5 -66°; C3-C4-C5-C6 -116°; C3-C4-N7-C8 167°; C4-N7-C8-C9 -12°; C8-C9-C10-Cl11 109° | 0.00 |
| 2 | C2-C3-C4-C5 -63°; C3-C4-C5-C6 138°; C3-C4-N7-C8 69°; C4-N7-C8-C9 18°; C8-C9-C10-Cl11 113° | 0.32 |
| 3 | C2-C3-C4-C5 -64°; C3-C4-C5-C6 138°; C3-C4-N7-C8 71°; C4-N7-C8-C9 14°; C8-C9-C10-Cl11 -109° | 0.52 |
| 4 | C2-C3-C4-C5 -67°; C3-C4-C5-C6 -3°; C3-C4-N7-C8 68°; C4-N7-C8-C9 19°; C8-C9-C10-Cl11 112° | 0.68 |
| 5 | C2-C3-C4-C5 72°; C3-C4-C5-C6 1°; C3-C4-N7-C8 67°; C4-N7-C8-C9 14°; C8-C9-C10-Cl11 111° | 0.94 |

C#CC[C@@H](C=C)N/C=C\CCl:

| conformer | shape | energy above the lowest (kcal/mol) |
| --- | --- | --- |
| 1 | C2-C3-C4-C5 -177°; C3-C4-C5-C6 -115°; C3-C4-N7-C8 180°; C4-N7-C8-C9 -162°; C8-C9-C10-Cl11 71° | 0.00 |
| 2 | C2-C3-C4-C5 -66°; C3-C4-C5-C6 -120°; C3-C4-N7-C8 172°; C4-N7-C8-C9 162°; C8-C9-C10-Cl11 -69° | 0.22 |
| 3 | C2-C3-C4-C5 65°; C3-C4-C5-C6 -117°; C3-C4-N7-C8 176°; C4-N7-C8-C9 -164°; C8-C9-C10-Cl11 69° | 1.28 |
| 4 | C2-C3-C4-C5 172°; C3-C4-C5-C6 132°; C3-C4-N7-C8 86°; C4-N7-C8-C9 -167°; C8-C9-C10-Cl11 68° | 1.55 |
| 5 | C2-C3-C4-C5 62°; C3-C4-C5-C6 139°; C3-C4-N7-C8 -58°; C4-N7-C8-C9 159°; C8-C9-C10-Cl11 -68° | 1.76 |